**Bond dissociation enthalpies of N#CCC#CCC(F)(F)F, computed (isolated molecules, 298.15 K, ±0.02 eV)**

bond	radicals formed	bond dissociation enthalpy (eV)
C-F	N#CCC#CC[C](F)F + [F]	5.531
C-C	[C]#CCC#N + [CH2]C(F)(F)F	5.480
C-C	[CH2]C#N + [C]#CCC(F)(F)F	4.970
C-C	[C]#N + [CH2]C#CCC(F)(F)F	4.565
C-H	N#CCC#C[CH]C(F)(F)F + [H]	4.010
C-C	[CH2]C#CCC#N + F[C](F)F	3.803
C-H	N#C[CH]C#CCC(F)(F)F + [H]	3.645